Electron affinities of radicals, computed (isolated molecules, 298.15 K, machine-learned potential, ±2 kJ/mol):

radical	anion	electron affinity (kJ/mol)
NC(=O)[CH]Cc1cccc(C2CC2)c1	NC(=O)[CH-]Cc1cccc(C2CC2)c1	164.5
NC(=O)[CH]Cc1cccc(-c2ccccc2)c1	NC(=O)[CH-]Cc1cccc(-c2ccccc2)c1	172.3
NC(=O)[CH]Cc1cccc(C(N)=O)c1	NC(=O)[CH-]Cc1cccc(C(N)=O)c1	201.6
[NH]C(=O)CCc1cccc(C2CC2)c1	[NH-]C(=O)CCc1cccc(C2CC2)c1	285.6
[NH]C(=O)CCc1cccc(-c2ccccc2)c1	[NH-]C(=O)CCc1cccc(-c2ccccc2)c1	299.5
[NH]C(=O)c1cccc(CCC(N)=O)c1	[NH-]C(=O)c1cccc(CCC(N)=O)c1	315.3
[NH]C(=O)CCc1cccc(C(N)=O)c1	[NH-]C(=O)CCc1cccc(C(N)=O)c1	325.3